Reaction enthalpies from bond strengths (calculated, isolated molecules, 298.15 K, bond dissociation enthalpies in kJ/mol, ±2 kJ/mol)

CC(=O)CC(N)(O)CF + N → CC(N)=O + CC(N)(O)CF
Broken: C-C in CC(=O)CC(N)(O)CF 358.1, N-H in N 448.6
Formed: C-N in CC(N)=O 410.2, C-H in CC(N)(O)CF 432.4
ΔH = 806.7 - 842.6 = -35.9 kJ/mol